Computed enthalpies of isomers (isolated molecules, 298.15 K, ±0.012 eV):

C4H8O4S2:

| isomer | ΔH relative to the lowest isomer listed (eV) |
| --- | --- |
| C[S@@](=O)[C@@H]1O[C@H]1S(C)(=O)=O | 0.003 |
| C[S@@](=O)[C@H]1O[C@H]1S(C)(=O)=O | 0.187 |
| C[S@@](=O)[C@@H]1O[C@@H]1S(C)(=O)=O | 0.161 |
| C[S@@](=O)[C@H]1O[C@@H]1S(C)(=O)=O | 0.000 |

C5H12N2O:

| isomer | ΔH relative to the lowest isomer listed (eV) |
| --- | --- |
| OCCN1CCCN1 | 1.298 |
| CC(=O)[C@@H](N)CCN | 0.000 |
| CN(/C=C\N)CCO | 0.972 |
| COC/N=C/CCN | 1.043 |
| CN(C)[C@@H]1O[C@H]1CN | 1.510 |
| CCC/C(CN)=N\O | 1.392 |
| CN(C)[C@@H]1N[C@@H]1CO | 1.509 |
| CC(=N)OCN(C)C | 0.441 |